Reaction enthalpies from bond strengths, computed (gas phase, 298.15 K, bond dissociation enthalpies in kcal/mol, ±0.4 kcal/mol)

C[SiH3] + Br → [SiH3]CBr + [H][H]
Broken: C-H in C[SiH3] 101.5, Br-H in Br 87.2
Formed: C-Br in [SiH3]CBr 67.4, H-H in [H][H] 104.1
ΔH = 188.7 - 171.5 = 17.2 kcal/mol

CC(Cl)=C=O + O → CC(O)=C=O + Cl
Broken: C-Cl in CC(Cl)=C=O 77.6, O-H in O 118.6
Formed: C-O in CC(O)=C=O 86.8, Cl-H in Cl 103.0
ΔH = 196.2 - 189.8 = 6.4 kcal/mol